## Computed geometry (isolated molecules, Å, at the energy minimum)

34
C13H16N4O
H -0.434 -3.975 -1.105
H -1.768 -4.948 -1.967
C -0.546 1.334 3.164
H 0.034 2.224 -0.063
C -1.663 -2.925 -2.446
H 0.591 2.436 -1.702
C 0.899 2.090 -0.715
C -1.261 -4.012 -1.796
C -1.502 -0.792 2.683
H -2.481 -2.925 -3.151
H 1.710 -1.160 0.321
N -0.647 0.474 -2.503
C -1.528 0.387 3.416
H -2.185 -0.461 -3.657
N 0.417 1.172 2.253
C -0.506 -0.970 1.734
H -0.454 -1.868 1.136
H -2.284 0.572 4.164
C 0.442 0.036 1.539
H 2.153 0.518 -1.423
N -0.066 -1.423 -1.421
C 1.538 -0.103 0.518
H -2.243 -1.561 2.849
H 1.706 4.024 -0.329
H 2.892 2.868 -0.925
C 0.162 -0.127 -1.578
C 1.239 0.601 -0.824
H -0.523 2.266 3.715
H 1.778 2.390 1.590
N -1.076 -1.662 -2.291
C 2.040 2.983 -0.251
H 2.448 0.328 0.928
C -1.402 -0.515 -2.920
O 2.517 2.722 1.055
SMILES: C=Cn1cnc([C@@H](CCO)Cc2ccccn2)n1

34
C14H14N4O2
H 2.500 0.547 0.477
C 3.021 -0.030 -0.277
N -2.434 0.511 1.805
H -1.753 0.205 -4.234
C 2.319 -0.499 -1.391
C -4.227 -0.371 3.870
H 0.588 0.324 -0.656
H 2.445 -1.592 -3.231
H -1.754 -0.851 -0.290
C 4.375 -0.295 -0.140
H 4.905 0.076 0.725
C 4.343 -1.497 -2.216
N -2.335 0.907 3.105
H 4.853 -2.071 -2.977
C -2.127 0.318 -3.227
H -4.863 -0.666 4.688
O -1.107 1.090 -0.035
C 5.045 -1.033 -1.111
C -1.293 1.748 3.240
H -4.417 -0.758 2.882
C -1.856 0.115 -0.789
N 0.945 -0.206 -1.437
H -1.022 2.188 4.184
H -2.994 0.875 5.071
C -1.329 0.066 -2.189
C 2.984 -1.238 -2.370
H 6.100 -1.241 -1.006
O 0.393 -0.829 -3.567
C -1.424 1.161 1.259
H -3.153 0.624 -3.082
C 0.084 -0.372 -2.481
H -2.908 0.395 -0.787
N -0.683 1.936 2.088
C -3.219 0.464 4.098
SMILES: C=Cn1cnc(OCC(=C)C(=O)Nc2ccccc2)n1

26
C10H14N2
H -2.557 -1.084 1.468
N 0.002 -1.451 -1.949
H -1.054 0.412 1.827
C -0.601 0.837 0.930
H 1.406 0.672 1.682
C 2.087 1.424 -0.883
H 0.734 2.964 -0.219
C -0.491 -0.218 -0.119
N -1.170 -1.431 -0.064
C -0.827 -2.121 -1.194
H 0.555 2.128 2.168
H 0.503 1.582 -2.320
H -1.240 -3.090 -1.412
H -2.964 -3.413 2.006
C 0.738 1.460 1.324
C -2.238 -3.154 1.252
C 1.441 2.254 0.225
H -1.701 -3.953 0.762
H 2.221 2.856 0.697
C -2.034 -1.874 0.950
H 1.663 0.323 -2.685
H 2.762 2.072 -1.446
C 0.224 -0.258 -1.286
C 1.112 0.791 -1.870
H 2.704 0.642 -0.433
H -1.274 1.631 0.590
SMILES: C=Cn1cnc2c1CCCCC2

27
C11H13N3
H 2.675 -1.347 -3.973
N 1.085 -1.598 -1.003
C 0.415 -0.881 -0.016
H -1.422 0.248 3.130
H -0.663 -2.114 2.973
C 1.456 -1.175 -2.290
H 1.227 1.268 -1.357
H -0.364 2.975 1.116
C -0.895 -0.095 2.248
C 0.037 0.465 0.072
H 1.669 -3.650 -1.104
H 0.805 -0.425 -2.713
H -1.349 2.436 2.446
H -3.214 1.874 0.898
C 1.213 -2.878 -0.507
N 0.293 1.363 -0.984
C -1.145 2.258 1.390
C 2.492 -1.674 -2.962
H 0.146 2.322 -0.712
H -2.740 3.563 0.694
C -2.409 2.532 0.574
H 3.158 -2.407 -2.532
H -2.241 2.347 -0.487
C -0.644 0.847 1.230
C 0.191 -1.799 1.017
C -0.481 -1.410 2.176
N 0.704 -3.044 0.677
SMILES: C=Cn1cnc2ccc(CC)c(N)c21

20
C7H10N2O
C -0.599 0.004 0.238
H -0.999 2.291 2.470
C 1.239 1.504 0.903
H -0.796 -2.408 -0.650
C -1.904 -0.143 0.608
H 1.434 -2.648 -1.757
H 2.778 2.772 1.497
H 1.170 3.030 2.373
H 0.130 -3.062 -2.876
N -2.210 0.798 1.580
C -1.117 1.477 1.778
H 1.825 0.970 0.171
C 0.583 -2.252 -2.307
C -0.430 -1.663 -1.361
N -0.081 1.041 0.983
H 0.938 -1.496 -3.004
O 0.212 -0.613 -0.637
H -2.632 -0.846 0.249
C 1.747 2.492 1.637
H -1.287 -1.248 -1.897
SMILES: C=Cn1cncc1OCC

17
C6H8N2S
C 2.447 0.743 -0.519
C -0.517 -0.939 -2.019
C -1.233 0.558 2.261
H 1.950 1.287 0.280
H 3.518 0.727 -0.331
H -0.143 -1.229 -2.985
H -0.951 0.685 3.293
S 1.904 -0.984 -0.557
H -2.161 1.000 1.928
H 2.250 1.217 -1.476
C -0.438 -0.132 1.448
H -2.839 -0.137 -0.001
N -1.850 -0.696 -1.796
C -1.932 -0.375 -0.527
H 0.505 -0.550 1.771
C 0.209 -0.773 -0.869
N -0.721 -0.403 0.100
SMILES: C=Cn1cncc1SC